Conformers, computed (isolated molecules, atoms numbered as in the SMILES, hydrogens last, ±0.004 eV)

C#CC[C@H]1C[C@@H]1Cc1ccccc1

conformer: shape, energy above the lowest (eV)
- 1: C2-C3-C4-C5 -34°; C5-C6-C7-C8 -151°; C6-C7-C8-C9 95°, 0.000
- 2: C2-C3-C4-C5 -35°; C5-C6-C7-C8 -153°; C6-C7-C8-C9 -86°, 0.000
- 3: C2-C3-C4-C5 -34°; C5-C6-C7-C8 -151°; C6-C7-C8-C9 -78°, 0.000
- 4: C2-C3-C4-C5 -151°; C5-C6-C7-C8 -151°; C6-C7-C8-C9 95°, 0.008
- 5: C2-C3-C4-C5 83°; C5-C6-C7-C8 -153°; C6-C7-C8-C9 96°, 0.012

N#Cc1nc(/N=C/c2cc[nH]c2)ns1

- 1: N4-C5-N6-C7 -3°; N6-C7-C8-C9 0°, 0.000
- 2: N4-C5-N6-C7 -150°; N6-C7-C8-C9 1°, 0.019

C=C(C)CC(O)(O)Cc1ccccc1

- 1: C1-C2-C4-C5 -90°; C2-C4-C5-O6 -64°; C4-C5-O6-H22 -178°; C4-C5-O7-H23 -49°; C4-C5-C8-C9 173°, 0.000
- 2: C1-C2-C4-C5 -92°; C2-C4-C5-O6 -66°; C4-C5-O6-H22 171°; C4-C5-O7-H23 -41°; C4-C5-C8-C9 -57°, 0.035
- 3: C1-C2-C4-C5 90°; C2-C4-C5-O6 -56°; C4-C5-O6-H22 45°; C4-C5-O7-H23 -166°; C4-C5-C8-C9 -54°, 0.057
- 4: C1-C2-C4-C5 -110°; C2-C4-C5-O6 174°; C4-C5-O6-H22 67°; C4-C5-O7-H23 174°; C4-C5-C8-C9 -172°, 0.067
- 5: C1-C2-C4-C5 -36°; C2-C4-C5-O6 73°; C4-C5-O6-H22 176°; C4-C5-O7-H23 52°; C4-C5-C8-C9 -172°, 0.099

CC(=O)[C@H](CO)CC(=O)O

- 1: C1-C2-C4-C5 -52°; C2-C4-C5-O6 -42°; C4-C5-O6-H17 -56°; C2-C4-C7-C8 59°; C4-C7-C8-O9 37°; hydrogen bond O6-H···O9 1.84 Å, 0.000
- 2: C1-C2-C4-C5 -66°; C2-C4-C5-O6 -177°; C4-C5-O6-H17 78°; C2-C4-C7-C8 81°; C4-C7-C8-O9 96°; hydrogen bond O6-H···O9 2.09 Å; hydrogen bond O10-H···O3 1.86 Å, 0.063
- 3: C1-C2-C4-C5 -50°; C2-C4-C5-O6 -50°; C4-C5-O6-H17 -84°; C2-C4-C7-C8 73°; C4-C7-C8-O9 93°; hydrogen bond O6-H···O9 2.20 Å; hydrogen bond O10-H···O3 1.87 Å, 0.067
- 4: C1-C2-C4-C5 169°; C2-C4-C5-O6 65°; C4-C5-O6-H17 -65°; C2-C4-C7-C8 59°; C4-C7-C8-O9 -26°; hydrogen bond O6-H···O3 2.07 Å, 0.080
- 5: C1-C2-C4-C5 -99°; C2-C4-C5-O6 175°; C4-C5-O6-H17 86°; C2-C4-C7-C8 -63°; C4-C7-C8-O9 1°, 0.109